# Reaction thermochemistry, calculated (isolated molecules, 298.15 K, machine-learned potential, ±3 kJ/mol)

reaction                                                                           type                                                   heat of reaction (kJ/mol)
O=C(O)c1nccc(O)n1 + O[N+](=O)[O-] = O=C(O)c1ncc([N+](=O)[O-])c(O)n1 + O            nitration of the aromatic ring with nitric acid        -94.1
O=C(O)c1nccc(O)n1 + CO = COC(=O)c1nccc(O)n1 + O                                    esterification with methanol                           -9.8
O=C(O)c1nccc(O)n1 = Oc1ccncn1 + O=C=O                                              loss of carbon dioxide                                 -31.7
O=C(O)c1nccc(O)n1 + ClCl = O=C(O)c1nc(O)cc(Cl)n1 + Cl                              chlorination of the aromatic ring                      -122.1
O=C(O)c1nccc(O)n1 + C = Cc1nccc(O)n1 + O=CO                                        exchange of groups with methane                        12.5
O=C(O)c1nccc(O)n1 + O[N+](=O)[O-] = O=C(O)c1nc(O)cc([N+](=O)[O-])n1 + O            nitration of the aromatic ring with nitric acid        -101.5
O=C(O)c1nccc(O)n1 + ClCl = O=C(O)c1ncc(Cl)c(O)n1 + Cl                              chlorination of the aromatic ring                      -96.1
O=C(O)c1nccc(O)n1 + CN = CNC(=O)c1nccc(O)n1 + O                                    condensation of the acid with methylamine              -41.0
O=Cc1ccnc(-c2ccccc2)n1 + [H][H] = OCc1ccnc(-c2ccccc2)n1                            hydrogenation of the C=O bond                          -80.2
O=Cc1ccnc(-c2ccccc2)n1 + NO = ON=Cc1ccnc(-c2ccccc2)n1 + O                          oxime formation                                        -61.6
O=Cc1ccnc(-c2ccccc2)n1 + C#N = N#CC(O)c1ccnc(-c2ccccc2)n1                          addition of hydrogen cyanide to the carbonyl group     -53.4
O=Cc1ccnc(-c2ccccc2)n1 + ClCl = O=Cc1ccnc(-c2ccccc2Cl)n1 + Cl                      chlorination of the aromatic ring                      -101.6
O=Cc1ccnc(-c2ccccc2)n1 + O[N+](=O)[O-] = O=Cc1ccnc(-c2cccc([N+](=O)[O-])c2)n1 + O  nitration of the aromatic ring with nitric acid        -125.9
O=Cc1ccnc(-c2ccccc2)n1 + ClCl = O=Cc1cc(Cl)nc(-c2ccccc2)n1 + Cl                    chlorination of the aromatic ring                      -127.4
O=Cc1ccnc(-c2ccccc2)n1 + O[N+](=O)[O-] = O=Cc1ccnc(-c2ccccc2[N+](=O)[O-])n1 + O    nitration of the aromatic ring with nitric acid        -102.0
O=Cc1ccnc(CO)n1 + CN = CN=Cc1ccnc(CO)n1 + O                                        imine formation with methylamine                       -33.9
O=Cc1ccnc(CO)n1 + NO = OCc1nccc(C=NO)n1 + O                                        oxime formation                                        -63.6
O=Cc1ccnc(CO)n1 + C = CO + Cc1nccc(C=O)n1                                          exchange of groups with methane                        23.6
O=Cc1ccnc(CO)n1 + ClCl = O=Cc1ccnc(C(O)Cl)n1 + Cl                                  chlorination of a saturated carbon                     -132.9
O=Cc1ccnc(CO)n1 + OO = O=C(O)c1ccnc(CO)n1 + O                                      oxidation of the C(=O)-H group with hydrogen peroxide  -366.1
O=Cc1ccnc(CO)n1 + O[N+](=O)[O-] = O=Cc1cc([N+](=O)[O-])nc(CO)n1 + O                nitration of the aromatic ring with nitric acid        -102.9
O=Cc1ccnc(CO)n1 + C#N = N#CC(O)c1ccnc(CO)n1                                        addition of hydrogen cyanide to the carbonyl group     -53.2
O=Cc1ccnc(CO)n1 + O = OCc1nccc(C(O)O)n1                                            hydration of the carbonyl group                        -31.2
O=Cc1ccnc(Cl)n1 + ClCl = O=Cc1cc(Cl)nc(Cl)n1 + Cl                                  chlorination of the aromatic ring                      -122.9
O=Cc1ccnc(Cl)n1 + [H][H] = OCc1ccnc(Cl)n1                                          hydrogenation of the C=O bond                          -82.6
O=Cc1ccnc(Cl)n1 + C#N = N#CC(O)c1ccnc(Cl)n1                                        addition of hydrogen cyanide to the carbonyl group     -52.0
O=Cc1ccnc(Cl)n1 + O = OC(O)c1ccnc(Cl)n1                                            hydration of the carbonyl group                        -31.4
O=Cc1ccnc(Cl)n1 + CN = CN=Cc1ccnc(Cl)n1 + O                                        imine formation with methylamine                       -34.8
O=Cc1ccnc(Cl)n1 + ClCl = O=Cc1nc(Cl)ncc1Cl + Cl                                    chlorination of the aromatic ring                      -96.6
O=Cc1ccnc(Cl)n1 + O[N+](=O)[O-] = O=Cc1nc(Cl)ncc1[N+](=O)[O-] + O                  nitration of the aromatic ring with nitric acid        -73.4
O=Cc1ccnc(Cl)n1 + O[N+](=O)[O-] = O=Cc1cc([N+](=O)[O-])nc(Cl)n1 + O                nitration of the aromatic ring with nitric acid        -98.6